Reaction enthalpies from bond strengths, computed (isolated molecules, 298.15 K, bond dissociation enthalpies in kcal/mol, ±0.5 kcal/mol)

O=C(O)CC1C=CCOO1 + N (ammonia) -> NC(=O)O + CC1C=CCOO1: ΔH -5.9 kcal/mol
  broken: C-C in O=C(O)CC1C=CCOO1 94.4, N-H in N (ammonia) 107.2
  formed: C-N in NC(=O)O 104.0, C-H in CC1C=CCOO1 103.5